Conformers (calculated, gas phase, atoms numbered as in the SMILES, hydrogens last, ±0.1 kcal/mol)

CS[C@H]1CCC(=O)[C@H](C)C1:

conformer: shape | energy above the lowest (kcal/mol)
1: C1-S2-C3-C4 71° | 0.00
2: C1-S2-C3-C4 168° | 0.10
3: C1-S2-C3-C4 71° | 1.78
4: C1-S2-C3-C4 168° | 1.87
5: C1-S2-C3-C4 165° | 2.91

CS[C@H]1CCC(=O)[C@@H](C)C1:

1: C1-S2-C3-C4 68° | 0.00
2: C1-S2-C3-C4 169° | 0.00
3: C1-S2-C3-C4 -64° | 0.46
4: C1-S2-C3-C4 71° | 2.81
5: C1-S2-C3-C4 -179° | 3.36

CS[C@H]1CCC(=O)[C@H](Cc2ccccc2)C1:

1: C1-S2-C3-C4 70°; C6-C8-C9-C10 176°; C8-C9-C10-C11 -72° | 0.00
2: C1-S2-C3-C4 67°; C6-C8-C9-C10 -80°; C8-C9-C10-C11 -97° | 0.45
3: C1-S2-C3-C4 170°; C6-C8-C9-C10 -82°; C8-C9-C10-C11 81° | 0.52
4: C1-S2-C3-C4 167°; C6-C8-C9-C10 179°; C8-C9-C10-C11 -71° | 0.98
5: C1-S2-C3-C4 67°; C6-C8-C9-C10 174°; C8-C9-C10-C11 -76° | 1.46

CS[C@H]1CCC(=O)[C@@H](Cc2ccccc2)C1:

1: C1-S2-C3-C4 170°; C6-C8-C9-C10 -175°; C8-C9-C10-C11 -104° | 0.00
2: C1-S2-C3-C4 69°; C6-C8-C9-C10 -172°; C8-C9-C10-C11 -102° | 0.38
3: C1-S2-C3-C4 -63°; C6-C8-C9-C10 -175°; C8-C9-C10-C11 74° | 0.87
4: C1-S2-C3-C4 66°; C6-C8-C9-C10 -79°; C8-C9-C10-C11 -86° | 0.88
5: C1-S2-C3-C4 170°; C6-C8-C9-C10 79°; C8-C9-C10-C11 -84° | 1.08

CS[C@H]1CCC(=O)[C@@H](F)C1:

1: C1-S2-C3-C4 170° | 0.00
2: C1-S2-C3-C4 -66° | 0.33
3: C1-S2-C3-C4 71° | 2.78
4: C1-S2-C3-C4 -56° | 3.15
5: C1-S2-C3-C4 71° | 3.44

CS[C@H]1CCC(=O)[C@H](N(C)C)C1:

1: C1-S2-C3-C4 173°; C6-C8-N9-C10 -62° | 0.00
2: C1-S2-C3-C4 172°; C6-C8-N9-C10 160° | 1.20
3: C1-S2-C3-C4 70°; C6-C8-N9-C10 -72° | 1.29
4: C1-S2-C3-C4 72°; C6-C8-N9-C10 63° | 2.51
5: C1-S2-C3-C4 167°; C6-C8-N9-C10 -56° | 2.92